## Bond dissociation enthalpies, computed (isolated molecules, 298.15 K, ±0.5 kcal/mol)

### Cc1ccc2c(C#N)c[nH]c2c1

| bond | radicals formed | bond dissociation enthalpy (kcal/mol) |
| --- | --- | --- |
| C-C | Cc1ccc2[c]c[nH]c2c1 + [C]#N | 143.2 |
| C-H | Cc1ccc2c(C#N)[c][nH]c2c1 + hydrogen atom ([H]) | 120.6 |
| C-H | Cc1c[c]c2c(C#N)c[nH]c2c1 + hydrogen atom ([H]) | 114.2 |
| C-H | Cc1[c]c2[nH]cc(C#N)c2cc1 + hydrogen atom ([H]) | 113.9 |
| C-H | Cc1[c]cc2c(C#N)c[nH]c2c1 + hydrogen atom ([H]) | 113.2 |
| C-C | methyl radical ([CH3]) + N#Cc1c[nH]c2c[c]ccc12 | 103.7 |
| N-H | Cc1ccc2c(c1)[N]C=C2C#N + hydrogen atom ([H]) | 92.2 |
| C-H | [CH2]c1ccc2c(C#N)c[nH]c2c1 + hydrogen atom ([H]) | 89.2 |

### COCC(=O)N=C[SiH3]

| bond | radicals formed | bond dissociation enthalpy (kcal/mol) |
| --- | --- | --- |
| C-H | [CH2]OCC(=O)N=C[SiH3] + hydrogen atom ([H]) | 97.5 |
| C-H | COCC(=O)N=[C][SiH3] + hydrogen atom ([H]) | 90.5 |
| Si-H | COCC(=O)N=C[SiH2] + hydrogen atom ([H]) | 90.1 |
| C-O | methyl radical ([CH3]) + [O]CC(=O)N=C[SiH3] | 84.8 |
| C-Si | [CH]=NC(=O)COC + [SiH3] | 82.3 |
| C-H | CO[CH]C(=O)N=C[SiH3] + hydrogen atom ([H]) | 81.7 |
| C-O | methoxy radical (C[O]) + [CH2]C(=O)N=C[SiH3] | 77.5 |
| C-N | COC[C]=O + [N]=C[SiH3] | 69.4 |
| C-C | [CH2]OC + O=[C]N=C[SiH3] | 61.4 |

### CC(C)(C)c1cccc2cc(C3CC3)[nH]c12

| bond | radicals formed | bond dissociation enthalpy (kcal/mol) |
| --- | --- | --- |
| C-C | CC(C)(C)c1cccc2c[c][nH]c12 + [CH]1CC1 | 120.2 |
| C-H | CC(C)(C)c1cccc2[c]c(C3CC3)[nH]c12 + hydrogen atom ([H]) | 119.8 |
| C-H | CC(C)(C)c1cc[c]c2cc(C3CC3)[nH]c12 + hydrogen atom ([H]) | 113.2 |
| C-H | CC(C)(C)c1c[c]cc2cc(C3CC3)[nH]c12 + hydrogen atom ([H]) | 112.8 |
| C-H | CC(C)(C)c1[c]ccc2cc(C3CC3)[nH]c12 + hydrogen atom ([H]) | 111.2 |
| C-H | CC(C)(C)c1cccc2cc(C3[CH]C3)[nH]c12 + hydrogen atom ([H]) | 108.6 |
| C-H | [CH2]C(C)(C)c1cccc2cc(C3CC3)[nH]c12 + hydrogen atom ([H]) | 100.7 |
| C-C | tert-butyl radical (C[C](C)C) + [c]1cccc2cc(C3CC3)[nH]c12 | 98.3 |
| C-H | CC(C)(C)c1cccc2cc([C]3CC3)[nH]c12 + hydrogen atom ([H]) | 95.6 |
| N-H | CC(C)(C)c1cccc2c1[N]C(C1CC1)=C2 + hydrogen atom ([H]) | 87.6 |
| C-C | methyl radical ([CH3]) + C[C](C)c1cccc2cc(C3CC3)[nH]c12 | 75.6 |

### O=C1C=CC=CC1C1CC1

| bond | radicals formed | bond dissociation enthalpy (kcal/mol) |
| --- | --- | --- |
| C-H | O=C1[C]=CC=CC1C1CC1 + hydrogen atom ([H]) | 113.6 |
| C-H | O=C1C=C[C]=CC1C1CC1 + hydrogen atom ([H]) | 112.2 |
| C-H | O=C1C=[C]C=CC1C1CC1 + hydrogen atom ([H]) | 110.0 |
| C-H | O=C1C=CC=[C]C1C1CC1 + hydrogen atom ([H]) | 109.9 |
| C-H | O=C1C=CC=CC1C1[CH]C1 + hydrogen atom ([H]) | 108.7 |
| C-H | O=C1C=CC=CC1[C]1CC1 + hydrogen atom ([H]) | 106.4 |
| C-C | O=C1[CH]C=CC=C1 + [CH]1CC1 | 66.9 |
| C-H | O=C1C=CC=C[C]1C1CC1 + hydrogen atom ([H]) | 64.7 |

### C=CC1CC(=O)N(CN)C1

| bond | radicals formed | bond dissociation enthalpy (kcal/mol) |
| --- | --- | --- |
| C-H | [CH]=CC1CC(=O)N(CN)C1 + hydrogen atom ([H]) | 111.4 |
| C-H | C=[C]C1CC(=O)N(CN)C1 + hydrogen atom ([H]) | 108.5 |
| N-H | C=CC1CC(=O)N(C[NH])C1 + hydrogen atom ([H]) | 101.2 |
| C-C | vinyl radical ([CH]=C) + NCN1C[CH]CC1=O | 98.9 |
| C-H | C=CC1[CH]C(=O)N(CN)C1 + hydrogen atom ([H]) | 95.6 |
| C-H | C=CC1[CH]N(CN)C(=O)C1 + hydrogen atom ([H]) | 92.7 |
| C-H | C=CC1CC(=O)N([CH]N)C1 + hydrogen atom ([H]) | 92.3 |
| C-N | C=CC1C[N]C(=O)C1 + [CH2]N | 90.5 |
| C-H | C=C[C]1CC(=O)N(CN)C1 + hydrogen atom ([H]) | 83.4 |
| C-N | [CH2]N1CC(C=C)CC1=O + amino radical ([NH2]) | 81.3 |

### C#CC1CC(C2CC2)OC1=O

| bond | radicals formed | bond dissociation enthalpy (kcal/mol) |
| --- | --- | --- |
| C-H | [C]#CC1CC(C2CC2)OC1=O + hydrogen atom ([H]) | 133.6 |
| C-C | [C]#C + O=C1[CH]CC(C2CC2)O1 | 117.1 |
| C-H | C#CC1CC(C2[CH]C2)OC1=O + hydrogen atom ([H]) | 109.4 |
| C-H | C#CC1CC([C]2CC2)OC1=O + hydrogen atom ([H]) | 107.8 |
| C-H | C#CC1[CH]C(C2CC2)OC1=O + hydrogen atom ([H]) | 100.8 |
| C-C | C#CC1C[CH]OC1=O + [CH]1CC1 | 99.1 |
| C-H | C#CC1C[C](C2CC2)OC1=O + hydrogen atom ([H]) | 94.8 |
| C-H | C#C[C]1CC(C2CC2)OC1=O + hydrogen atom ([H]) | 83.8 |

### O=CCNCS

| bond | radicals formed | bond dissociation enthalpy (kcal/mol) |
| --- | --- | --- |
| N-H | O=CC[N]CS + hydrogen atom ([H]) | 96.6 |
| C-H | O=CCN[CH]S + hydrogen atom ([H]) | 90.0 |
| C-H | O=[C]CNCS + hydrogen atom ([H]) | 89.6 |
| S-H | O=CCNC[S] + hydrogen atom ([H]) | 86.7 |
| C-N | [NH]CC=O + [CH2]S | 78.1 |
| C-N | [CH2]C=O + [NH]CS | 76.2 |
| C-C | formyl radical ([CH]=O) + [CH2]NCS | 75.6 |
| C-H | O=C[CH]NCS + hydrogen atom ([H]) | 75.3 |
| C-S | [CH2]NCC=O + sulfanyl radical ([SH]) | 68.3 |

### ON=C(CCl)Cc1ccccc1

| bond | radicals formed | bond dissociation enthalpy (kcal/mol) |
| --- | --- | --- |
| C-H | ON=C(CCl)Cc1[c]cccc1 + hydrogen atom ([H]) | 112.9 |
| C-H | ON=C(CCl)Cc1cc[c]cc1 + hydrogen atom ([H]) | 112.9 |
| C-H | ON=C(CCl)Cc1c[c]ccc1 + hydrogen atom ([H]) | 112.6 |
| C-C | ON=[C]Cc1ccccc1 + [CH2]Cl | 95.5 |
| C-C | [CH2]C(CCl)=NO + phenyl radical ([c]1ccccc1) | 91.5 |
| C-C | ON=[C]CCl + benzyl radical ([CH2]c1ccccc1) | 88.0 |
| C-H | ON=C([CH]Cl)Cc1ccccc1 + hydrogen atom ([H]) | 87.1 |
| O-H | [O]N=C(CCl)Cc1ccccc1 + hydrogen atom ([H]) | 84.8 |
| C-H | ON=C([CH]c1ccccc1)CCl + hydrogen atom ([H]) | 84.4 |
| C-Cl | [CH2]C(Cc1ccccc1)=NO + chlorine atom ([Cl]) | 70.9 |
| N-O | hydroxyl radical ([OH]) + [N]=C(CCl)Cc1ccccc1 | 62.5 |